# Reaction energies, computed (isolated molecules, 298.15 K, machine-learned potential, ±0.7 kcal/mol)

reaction: reaction enthalpy (kcal/mol); ΔG (kcal/mol)
- O=C(O)C1CCCCC1Cl + ClCl (chlorine) -> O=C(O)C1CCC(Cl)CC1Cl + Cl (hydrogen chloride): -30.9; -30.1
- O=C(O)C1CCCCC1Cl + CO (methanol) -> COC(=O)C1CCCCC1Cl + O (water): -5.4; -4.0
- O=C(O)C1CCCCC1Cl -> ClC1CCCCC1 (chlorocyclohexane) + O=C=O (carbon dioxide): -6.4; -17.0
- O=C(O)C1CCCCC1Cl + O (water) -> O=C(O)C1CCCCC1O + Cl (hydrogen chloride): 2.9; 3.8
- O=C(O)C1CCCCC1F + C (methane) -> CC1CCCCC1F + O=CO (formic acid): 8.0; 6.2
- O=C(O)C1CCCCC1F + ClCl (chlorine) -> O=C(O)C1CC(Cl)CCC1F + Cl (hydrogen chloride): -32.1; -31.3
- O=C(O)C1CCCCC1F + ClCl (chlorine) -> O=C(O)C1CCCC(Cl)C1F + Cl (hydrogen chloride): -29.2; -28.3
- O=C(O)C1CCCCC1F -> FC1CCCCC1 (fluorocyclohexane) + O=C=O (carbon dioxide): -6.3; -16.9
- O=C(O)C1CCCCC1O -> O=C(O)C1=CCCCC1 + O (water): 9.6; -2.4
- O=C(O)C1CCCCC1O -> O=C(O)C1CCCCC1=O + [H][H] (hydrogen): 18.4; 9.6
- O=C(O)C1CCCCC1O + ClCl (chlorine) -> O=C(O)C1CCCCC1(O)Cl + Cl (hydrogen chloride): -35.6; -34.6
- O=C(O)C1CCCCC1O + CN (methylamine) -> CNC(=O)C1CCCCC1O + O (water): -6.7; -6.3
- O=C(O)C1CCCCC1c1ccccc1 + ClCl (chlorine) -> O=C(O)C1CCCCC1(Cl)c1ccccc1 + Cl (hydrogen chloride): -28.2; -26.8
- O=C(O)C1CCCCC1c1ccccc1 + ClCl (chlorine) -> O=C(O)C1CCCCC1c1ccc(Cl)cc1 + Cl (hydrogen chloride): -29.6; -29.0
- O=C(O)C1CCCCC1c1ccccc1 -> c1ccc(C2CCCCC2)cc1 (phenylcyclohexane) + O=C=O (carbon dioxide): -5.0; -15.8
- O=C(O)C1CCCCC1c1ccccc1 + O[N+](=O)[O-] (nitric acid) -> O=C(O)C1CCCCC1c1cccc([N+](=O)[O-])c1 + O (water): -31.4; -29.7
- O=CC1CCCCC1C(=O)O + ClCl (chlorine) -> O=CC1C(Cl)CCCC1C(=O)O + Cl (hydrogen chloride): -30.0; -29.5
- O=CC1CCCCC1C(=O)O + CN (methylamine) -> CN=CC1CCCCC1C(=O)O + O (water): -4.3; -2.9
- O=CC1CCCCC1C(=O)O + O (water) -> O=C(O)C1CCCCC1C(O)O: -5.9; 5.5
- O=CC1CCCCC1C(=O)O + C (methane) -> CC1CCCCC1C=O + O=CO (formic acid): 10.0; 7.7
- O=CC1CCCCC1C(F)(F)F + C (methane) -> CC1CCCCC1C=O + FC(F)F (fluoroform): 7.7; 5.2
- O=CC1CCCCC1C(F)(F)F + ClCl (chlorine) -> O=CC1CCCC(Cl)C1C(F)(F)F + Cl (hydrogen chloride): -27.5; -26.6
- O=CC1CCCCC1C(F)(F)F + [H][H] (hydrogen) -> OCC1CCCCC1C(F)(F)F: -18.0; -9.1
- O=CC1CCCCC1C(F)(F)F + C#N (hydrogen cyanide) -> N#CC(O)C1CCCCC1C(F)(F)F: -13.7; -2.6
- O=CC1CCCCC1Cl + O (water) -> O=CC1CCCCC1O + Cl (hydrogen chloride): 2.7; 3.4
- O=CC1CCCCC1Cl + ClCl (chlorine) -> O=CC1C(Cl)CCCC1Cl + Cl (hydrogen chloride): -30.2; -29.9
- O=CC1CCCCC1Cl -> O=CC1=CCCCC1 + Cl (hydrogen chloride): 9.4; -1.7
- O=CC1CCCCC1Cl + NO (hydroxylamine) -> ON=CC1CCCCC1Cl + O (water): -13.3; -11.9
- O=CC1CCCCC1F + O (water) -> OC(O)C1CCCCC1F: -9.4; 2.4
- O=CC1CCCCC1F + ClCl (chlorine) -> O=CC1CCCC(Cl)C1F + Cl (hydrogen chloride): -29.4; -29.1
- O=CC1CCCCC1F + ClCl (chlorine) -> O=CC1C(F)CCCC1Cl + Cl (hydrogen chloride): -30.4; -30.2
- O=CC1CCCCC1F + C (methane) -> C=O (formaldehyde) + CC1CCCCC1F: 8.9; 7.7